## Electron affinities of radicals, calculated (isolated molecules, 298.15 K, ±0.5 kcal/mol)

radical: anion | electron affinity (kcal/mol)
[O]Nc1cccnn1: [O-]Nc1cccnn1 | 35.9
O[N]c1cccnn1: O[N-]c1cccnn1 | 47.3
[CH2]C(=O)CN[N+](=O)[O-]: [CH2-]C(=O)CN[N+](=O)[O-] | 63.1
CC(=O)[CH]N[N+](=O)[O-]: CC(=O)[CH-]N[N+](=O)[O-] | 54.7
C=COC(=O)[CH]CF: C=COC(=O)[CH-]CF | 57.9